Bond strengths of COC(=O)OC(=O)CC(=O)O (calculated, isolated molecules, 298.15 K, machine-learned potential, ±2 kJ/mol)

bond: radicals formed; bond dissociation enthalpy (kJ/mol)
- O-H: COC(=O)OC(=O)CC([O])=O + hydrogen atom, [H]; 462.9
- C-O: COC(=O)OC(=O)C[C]=O + hydroxyl radical, [OH]; 455.7
- C-H: [CH2]OC(=O)OC(=O)CC(=O)O + hydrogen atom, [H]; 418.3
- C-O: methoxy radical, C[O] + O=[C]OC(=O)CC(=O)O; 418.2
- C-O: CO[C]=O + [O]C(=O)CC(=O)O; 392.2
- C-H: COC(=O)OC(=O)[CH]C(=O)O + hydrogen atom, [H]; 391.2
- C-O: COC([O])=O + O=[C]CC(=O)O; 378.4
- C-O: methyl radical, [CH3] + [O]C(=O)OC(=O)CC(=O)O; 371.1
- C-C: [CH2]C(=O)OC(=O)OC + O=[C]O; 356.9
- C-C: COC(=O)O[C]=O + [CH2]C(=O)O; 349.3